Enthalpies of isomers of C5H9FO2, calculated (isolated molecules, 298.15 K, ±1.5 kJ/mol)

isomer: ΔH relative to the lowest isomer listed (kJ/mol)
COC[C@H](F)C(C)=O: 97
CCC(=O)C[C@H](O)F: 3
COC(=O)C[C@H](C)F: 0